One bond to hydrogen stretched or pressed, computed positions (Å) and forces (kJ/mol/Å, ±0.9). Atoms in the order of the SMILES, hydrogens last

molecule	bond	relaxed length (Å)	length (Å)	force on H, away from its neighbour (kJ/mol/Å)	energy above the relaxed shape (kJ/mol)
C[S@@](=O)[C@H]1COC(=O)[C@@H]1S	C1–H13	1.086	1.000	367.0	14.7
O=C(CC1CC1)NCc1ccco1	C3–H14	1.089	1.198	-254.5	15.4
C=C[C@@H]([SiH3])O/C=C\Br	C1–H10	1.081	1.297	-407.3	53.6
C#C/C=C\C(=C)C#N	C3–H10	1.083	1.299	-398.1	52.8
O=CCOC(=O)OCc1ccc(F)cc1	C3–H18	1.087	1.304	-389.4	51.8
C=CCP(=O)(O)O	C1–H9	1.082	1.300	-402.9	53.6

C[S@@](=O)[C@H]1COC(=O)[C@@H]1S:

18
positions, forces
C 0.422 -0.489 -2.463 -143.6 200.6 246.7
S 0.161 -1.561 -1.048 -3.7 5.2 2.7
O 1.496 -1.837 -0.465 1.5 -0.9 0.1
C -0.608 -0.333 0.055 0.1 -2.6 -0.1
C -0.969 -1.037 1.368 -2.2 1.3 -0.1
O -0.842 -0.045 2.394 0.9 0.4 0.6
C -0.099 0.997 1.965 -1.2 0.6 1.4
O 0.150 1.945 2.646 0.1 -0.8 -0.5
C 0.342 0.753 0.528 0.8 0.6 -1.7
S 0.298 2.276 -0.445 0.1 -1.2 -0.2
H -0.533 -0.102 -2.811 -2.5 4.0 5.1
H 1.099 0.316 -2.184 -4.2 2.9 4.4
H 0.840 -1.060 -3.169 152.6 -210.1 -259.3
H -1.490 0.077 -0.439 0.3 -0.1 -0.1
H -0.273 -1.848 1.582 0.4 -0.5 0.0
H -1.990 -1.406 1.386 0.8 -0.3 0.1
H 1.357 0.341 0.564 -0.4 0.2 0.3
H 0.603 3.063 0.596 -0.1 0.7 0.6

O=C(CC1CC1)NCc1ccco1:

26
positions, forces
O -1.568 -1.105 -1.560 -1.8 3.2 -3.8
C -0.992 -1.066 -0.487 -3.2 -12.3 -1.7
C -0.113 -2.210 -0.016 -103.5 -193.4 -56.8
C 0.228 -2.237 1.450 -5.9 -6.5 -5.3
C 1.495 -2.909 1.884 1.6 -1.2 1.9
C 1.385 -1.412 1.960 1.8 2.1 -3.3
N -1.089 -0.002 0.354 -1.2 2.3 0.2
C -1.733 1.220 -0.096 2.6 -2.2 -1.5
C -0.833 2.078 -0.911 0.2 0.8 -2.6
C -0.639 2.221 -2.246 1.2 1.2 4.5
C 0.439 3.153 -2.398 0.0 -0.7 0.3
C 0.817 3.498 -1.144 -1.6 -2.4 -2.8
O 0.054 2.854 -0.219 0.4 -0.1 0.4
H -0.664 -3.220 -0.351 116.8 215.3 69.2
H 0.807 -2.151 -0.604 -5.1 -7.9 -2.4
H -0.615 -2.335 2.120 0.5 -0.3 0.1
H 2.124 -3.325 1.111 -1.1 0.5 0.7
H 1.488 -3.461 2.812 -0.3 0.4 -1.6
H 1.940 -0.831 1.237 0.2 -1.4 0.2
H 1.304 -0.964 2.939 -0.6 0.9 1.1
H -0.465 0.034 1.141 1.0 -0.2 1.9
H -2.080 1.769 0.777 -0.9 0.4 1.8
H -2.590 0.935 -0.698 -0.8 -0.2 -1.1
H -1.185 1.705 -3.014 -1.1 -0.7 -1.1
H 0.871 3.513 -3.314 -0.3 0.2 0.6
H 1.568 4.158 -0.756 1.3 2.2 1.3

C=C[C@@H]([SiH3])O/C=C\Br:

17
positions, forces
C -0.314 2.052 0.150 207.5 -102.0 279.1
C -0.677 1.171 -0.782 15.2 -4.1 23.2
C -0.270 -0.268 -0.795 2.5 -4.5 0.6
Si 1.024 -0.613 -2.139 2.0 0.5 0.6
O 0.338 -0.678 0.434 -3.9 -4.1 -2.9
C -0.522 -0.833 1.466 2.4 -1.0 3.1
C -0.120 -1.060 2.714 -2.2 -0.7 -2.4
Br 1.693 -1.145 3.182 0.4 0.8 -0.3
H -0.630 3.082 0.088 8.8 1.5 14.0
H 0.425 1.701 1.156 -231.8 109.8 -316.4
H -1.291 1.486 -1.620 0.2 3.9 1.8
H -1.149 -0.894 -0.992 -0.6 -0.4 0.6
H 1.289 -2.061 -2.206 -0.2 -0.3 -0.4
H 2.252 0.129 -1.812 -0.4 0.1 0.0
H 0.475 -0.146 -3.427 -0.5 0.0 -0.2
H -1.580 -0.774 1.235 -0.2 0.5 -0.3
H -0.819 -1.208 3.517 0.7 0.0 -0.2

C#C/C=C\C(=C)C#N:

13
positions, forces
C 2.915 0.539 0.272 4.0 4.3 1.1
C 2.019 -0.237 0.046 -7.6 -30.2 -7.3
C 1.021 -1.209 -0.230 130.1 -320.0 -67.4
C -0.311 -1.018 -0.253 2.5 -25.2 -5.3
C -1.068 0.204 -0.006 6.6 2.3 0.3
C -2.412 0.212 -0.073 -2.5 0.7 0.5
C -0.412 1.444 0.316 -0.2 1.8 0.6
N 0.050 2.472 0.580 -0.2 -0.9 -0.3
H 3.668 1.259 0.477 -0.7 0.0 -0.1
H 1.455 -2.406 -0.485 -133.0 367.0 78.1
H -0.930 -1.876 -0.482 -0.4 2.1 0.4
H -2.950 -0.694 -0.311 0.0 -0.5 -0.3
H -2.976 1.114 0.108 1.3 -1.4 -0.4

O=CCOC(=O)OCc1ccc(F)cc1:

24
positions, forces
O 0.808 3.517 3.009 -2.4 -4.1 -1.4
C 1.096 2.742 2.135 19.1 13.0 1.3
C 2.355 1.904 2.194 266.9 202.1 -36.9
O 2.455 1.010 1.086 12.4 18.5 6.5
C 1.541 0.037 1.110 -3.0 -5.6 -0.8
O 0.684 -0.082 1.949 -0.2 1.5 1.4
O 1.749 -0.755 0.068 1.1 2.3 1.9
C 0.767 -1.807 -0.099 -1.3 -1.1 0.4
C -0.443 -1.313 -0.831 1.4 -1.5 0.9
C -1.579 -0.897 -0.138 -0.2 -0.1 3.6
C -2.694 -0.427 -0.822 1.6 -1.6 0.6
C -2.648 -0.383 -2.203 -3.1 2.3 -0.4
F -3.723 0.064 -2.871 1.6 -0.3 0.3
C -1.538 -0.785 -2.924 -0.9 0.1 -2.5
C -0.434 -1.252 -2.224 2.2 -0.6 -0.6
H 0.475 2.614 1.233 0.5 -1.7 -1.5
H 2.382 1.363 3.137 16.7 8.1 1.1
H 3.394 2.687 2.104 -310.4 -233.4 28.1
H 0.508 -2.201 0.880 -0.1 0.0 -0.2
H 1.293 -2.562 -0.675 0.2 0.8 0.0
H -1.584 -0.933 0.943 -0.2 0.4 -2.9
H -3.583 -0.103 -0.304 -0.9 0.4 0.1
H -1.551 -0.735 -4.003 -0.3 0.3 0.5
H 0.444 -1.574 -2.768 -0.6 0.2 0.5

C=CCP(=O)(O)O:

14
positions, forces
C -2.222 0.412 0.671 16.3 344.8 -89.3
C -1.370 -0.455 0.127 3.6 31.3 -9.7
C -0.297 -0.069 -0.844 1.5 -6.2 -0.9
P 1.321 -0.268 -0.102 0.8 1.9 2.2
O 1.620 -1.584 0.454 -0.4 -0.9 0.3
O 1.440 0.911 0.963 0.5 -2.1 3.8
O 2.259 0.233 -1.277 0.3 -0.2 -1.3
H -2.972 0.089 1.377 -5.6 18.4 0.8
H -2.186 1.675 0.367 -10.7 -391.6 94.2
H -1.413 -1.502 0.403 -4.3 1.8 3.3
H -0.316 -0.711 -1.727 0.7 0.9 0.4
H -0.404 0.967 -1.165 -2.2 0.3 0.6
H 1.375 0.564 1.858 -0.1 1.3 -3.9
H 3.170 -0.050 -1.156 -0.4 0.3 -0.4